Bond dissociation enthalpies of Fc1cc2ccccc2[nH]1, calculated (gas phase, 298.15 K, from a machine-learned potential, ±0.5 kcal/mol)

| bond | radicals formed | bond dissociation enthalpy (kcal/mol) |
| --- | --- | --- |
| N-H | FC1=Cc2ccccc2[N]1 + hydrogen atom ([H]) | 86.0 |
| C-H | Fc1cc2c[c]ccc2[nH]1 + hydrogen atom ([H]) | 113.0 |
| C-H | Fc1cc2cc[c]cc2[nH]1 + hydrogen atom ([H]) | 113.1 |
| C-H | Fc1cc2[c]cccc2[nH]1 + hydrogen atom ([H]) | 113.3 |
| C-H | Fc1cc2ccc[c]c2[nH]1 + hydrogen atom ([H]) | 113.7 |
| C-H | Fc1[c]c2ccccc2[nH]1 + hydrogen atom ([H]) | 121.7 |
| C-F | fluorine atom ([F]) + [c]1cc2ccccc2[nH]1 | 129.7 |